Computed isomers of C12H24N2O4S2 (gas phase, 298.15 K, machine-learned potential, ±1.3 kJ/mol)

{"isomer": "COC(=O)CS[C@H]1C[C@@H](C)[C@@](C(C)C)(S(N)(=O)=O)CN1", "enthalpy_above_the_lowest_of_these_kj_per_mol": 0}
{"isomer": "COC(=O)CS[C@H]1C[C@@H](C)[C@](C(C)C)(S(N)(=O)=O)CN1", "enthalpy_above_the_lowest_of_these_kj_per_mol": 18}
{"isomer": "COC(=O)CS[C@H]1C[C@H](C)[C@@](C(C)C)(S(N)(=O)=O)CN1", "enthalpy_above_the_lowest_of_these_kj_per_mol": 24}
{"isomer": "COC(=O)CS[C@H]1C[C@H](C)[C@](C(C)C)(S(N)(=O)=O)CN1", "enthalpy_above_the_lowest_of_these_kj_per_mol": 27}